Electron affinities of radicals (calculated, gas phase, 298.15 K, ±2 kJ/mol)

radical: anion | electron affinity (kJ/mol)
CO[C]1C(=O)OCC1CCO: CO[C-]1C(=O)OCC1CCO | 168
COC1C(=O)OCC1CC[O]: COC1C(=O)OCC1CC[O-] | 241
[CH2]C(=O)OCC(=C=O)C(C)C: [CH2-]C(=O)OCC(=C=O)C(C)C | 198
C=CCOC(=O)[CH]CC#N: C=CCOC(=O)[CH-]CC#N | 224
C=CCOC(=O)C[CH]C#N: C=CCOC(=O)C[CH-]C#N | 164